Bond dissociation enthalpies (computed, gas phase, 298.15 K, ±2 kJ/mol)

O=C(O)c1noc(S)n1:

| bond | radicals formed | bond dissociation enthalpy (kJ/mol) |
| --- | --- | --- |
| O-H | [O]C(=O)c1noc(S)n1 + [H] | 465.0 |
| C-O | O=[C]c1noc(S)n1 + [OH] | 457.0 |
| C-C | O=[C]O + Sc1n[c]no1 | 441.1 |
| C-S | O=C(O)c1n[c]on1 + [SH] | 399.7 |
| S-H | O=C(O)c1noc([S])n1 + [H] | 364.7 |

O=C(NCS)NCc1ccccc1:

| bond | radicals formed | bond dissociation enthalpy (kJ/mol) |
| --- | --- | --- |
| C-H | O=C(NCS)NCc1[c]cccc1 + [H] | 473.3 |
| C-H | O=C(NCS)NCc1c[c]ccc1 + [H] | 471.2 |
| C-H | O=C(NCS)NCc1cc[c]cc1 + [H] | 469.1 |
| N-H | O=C([N]Cc1ccccc1)NCS + [H] | 428.1 |
| N-H | O=C([N]CS)NCc1ccccc1 + [H] | 423.6 |
| C-C | [CH2]NC(=O)NCS + [c]1ccccc1 | 401.8 |
| C-N | O=[C]NCS + [NH]Cc1ccccc1 | 401.4 |
| C-N | O=[C]NCc1ccccc1 + [NH]CS | 394.9 |
| C-H | O=C(N[CH]S)NCc1ccccc1 + [H] | 385.6 |
| S-H | O=C(NC[S])NCc1ccccc1 + [H] | 367.7 |
| C-N | [NH]C(=O)NCc1ccccc1 + [CH2]S | 357.4 |
| C-H | O=C(N[CH]c1ccccc1)NCS + [H] | 344.2 |
| C-N | [NH]C(=O)NCS + [CH2]c1ccccc1 | 330.0 |
| C-S | [CH2]NC(=O)NCc1ccccc1 + [SH] | 292.7 |

COC1CCC(CN)CC1:

| bond | radicals formed | bond dissociation enthalpy (kJ/mol) |
| --- | --- | --- |
| C-H | COC1[CH]CC(CN)CC1 + [H] | 415.9 |
| N-H | COC1CCC(C[NH])CC1 + [H] | 414.5 |
| C-H | COC1C[CH]C(CN)CC1 + [H] | 414.0 |
| C-H | COC1CC[C](CN)CC1 + [H] | 409.7 |
| C-H | [CH2]OC1CCC(CN)CC1 + [H] | 398.3 |
| C-H | CO[C]1CCC(CN)CC1 + [H] | 397.4 |
| C-H | COC1CCC([CH]N)CC1 + [H] | 387.0 |
| C-O | C[O] + NCC1CC[CH]CC1 | 362.3 |
| C-N | [CH2]C1CCC(OC)CC1 + [NH2] | 357.6 |
| C-O | [CH3] + NCC1CCC([O])CC1 | 347.8 |
| C-C | COC1CC[CH]CC1 + [CH2]N | 341.3 |

COC(=O)c1ccc(C(=O)O)nn1:

| bond | radicals formed | bond dissociation enthalpy (kJ/mol) |
| --- | --- | --- |
| C-H | COC(=O)c1c[c]c(C(=O)O)nn1 + [H] | 481.2 |
| C-H | COC(=O)c1[c]cc(C(=O)O)nn1 + [H] | 480.0 |
| O-H | COC(=O)c1ccc(C([O])=O)nn1 + [H] | 476.7 |
| C-O | COC(=O)c1ccc([C]=O)nn1 + [OH] | 474.3 |
| C-C | COC(=O)c1cc[c]nn1 + O=[C]O | 430.8 |
| C-O | C[O] + O=[C]c1ccc(C(=O)O)nn1 | 426.7 |
| C-C | CO[C]=O + O=C(O)c1cc[c]nn1 | 424.2 |
| C-H | [CH2]OC(=O)c1ccc(C(=O)O)nn1 + [H] | 417.1 |
| C-O | [CH3] + [O]C(=O)c1ccc(C(=O)O)nn1 | 376.5 |

CC(=O)CCC(C=O)CC(C)=O:

| bond | radicals formed | bond dissociation enthalpy (kJ/mol) |
| --- | --- | --- |
| C-H | CC(=O)C[CH]C(C=O)CC(C)=O + [H] | 415.9 |
| C-H | [CH2]C(=O)CC(C=O)CCC(C)=O + [H] | 406.9 |
| C-H | [CH2]C(=O)CCC(C=O)CC(C)=O + [H] | 406.3 |
| C-H | CC(=O)[CH]C(C=O)CCC(C)=O + [H] | 387.3 |
| C-H | CC(=O)[CH]CC(C=O)CC(C)=O + [H] | 383.4 |
| C-H | CC(=O)CCC([C]=O)CC(C)=O + [H] | 373.4 |
| C-C | CC(=O)CCC(C=O)C[C]=O + [CH3] | 366.2 |
| C-C | [CH3] + CC(=O)CC(C=O)CC[C]=O | 362.9 |
| C-H | CC(=O)CC[C](C=O)CC(C)=O + [H] | 362.3 |
| C-C | [CH2]C(C=O)CCC(C)=O + C[C]=O | 359.5 |
| C-C | C[C]=O + [CH2]CC(C=O)CC(C)=O | 358.4 |
| C-C | [CH2]C(C)=O + [CH2]C(C=O)CC(C)=O | 358.3 |
| C-C | [CH2]CC(C)=O + CC(=O)C[CH]C=O | 344.2 |
| C-C | CC(=O)C[CH]CCC(C)=O + [CH]=O | 343.3 |
| C-C | CC(=O)CC[CH]C=O + [CH2]C(C)=O | 318.1 |

OC(O)CCCl:

| bond | radicals formed | bond dissociation enthalpy (kJ/mol) |
| --- | --- | --- |
| O-H | [O]C(O)CCCl + [H] | 441.6 |
| C-O | [OH] + O[CH]CCCl | 416.3 |
| C-H | OC(O)[CH]CCl + [H] | 415.9 |
| C-H | OC(O)C[CH]Cl + [H] | 409.2 |
| C-H | O[C](O)CCCl + [H] | 396.8 |
| C-C | O[CH]O + [CH2]CCl | 381.3 |
| C-C | [CH2]C(O)O + [CH2]Cl | 376.9 |
| C-Cl | [CH2]CC(O)O + [Cl] | 354.1 |

CC(=O)NC1COC(NC(C)=O)C1:

| bond | radicals formed | bond dissociation enthalpy (kJ/mol) |
| --- | --- | --- |
| N-H | CC(=O)[N]C1COC(NC(C)=O)C1 + [H] | 452.9 |
| N-H | CC(=O)[N]C1CC(NC(C)=O)CO1 + [H] | 444.4 |
| C-H | [CH2]C(=O)NC1CC(NC(C)=O)CO1 + [H] | 412.3 |
| C-H | [CH2]C(=O)NC1COC(NC(C)=O)C1 + [H] | 412.1 |
| C-H | CC(=O)NC1[CH]C(NC(C)=O)OC1 + [H] | 411.0 |
| C-N | C[C]=O + CC(=O)NC1CC([NH])CO1 | 408.4 |
| C-N | CC([NH])=O + CC(=O)NC1C[CH]CO1 | 405.0 |
| C-N | CC(=O)NC1C[CH]OC1 + CC([NH])=O | 402.7 |
| C-N | CC(=O)NC1COC([NH])C1 + C[C]=O | 402.5 |
| C-H | CC(=O)N[C]1COC(NC(C)=O)C1 + [H] | 400.1 |
| C-H | CC(=O)NC1[CH]OC(NC(C)=O)C1 + [H] | 398.9 |
| C-H | CC(=O)N[C]1CC(NC(C)=O)CO1 + [H] | 391.4 |
| C-C | CC(=O)NC1COC(N[C]=O)C1 + [CH3] | 370.1 |
| C-C | [CH3] + CC(=O)NC1CC(N[C]=O)CO1 | 369.1 |

CSC1COCS1:

| bond | radicals formed | bond dissociation enthalpy (kJ/mol) |
| --- | --- | --- |
| C-H | [CH2]SC1COCS1 + [H] | 396.0 |
| C-H | CSC1[CH]OCS1 + [H] | 395.3 |
| C-H | CSC1CO[CH]S1 + [H] | 381.1 |
| C-H | CS[C]1COCS1 + [H] | 374.7 |
| C-S | [CH3] + [S]C1COCS1 | 304.0 |
| C-S | C[S] + [CH]1COCS1 | 275.3 |